## Computed geometry (gas phase, Å, at the energy minimum)

16
C6H7NO2
C 0.0370 -0.2651 1.4627
H 1.5350 1.0036 2.3114
H 0.8649 1.5826 0.7814
H -1.9079 -0.8830 -2.1959
H -0.1725 -1.1409 -2.0834
O -1.2359 0.3199 1.6449
H 0.2288 -1.1433 2.0697
N 3.1299 -0.4855 0.0223
C -0.9477 -0.3738 -2.1073
O -0.7806 1.6298 -0.8126
C -1.0060 -0.3802 0.4278
C -0.9100 0.4279 -0.8374
H -1.5242 -1.3289 0.3444
H -0.7957 0.2811 -2.9585
C 2.2935 0.0583 0.6063
C 1.1915 0.6976 1.3241

Structure: CC(=O)[C@@H]1O[C@@H]1CC#N

16
C6H7NO2
H -0.2582 -1.2192 -0.2461
O -0.4079 1.1206 2.6419
C 0.2706 0.8128 0.4279
H 2.3397 0.1679 -1.1512
O -0.1952 0.7785 -0.9254
C -2.1855 0.5676 1.1369
H -2.2600 -0.3408 0.5409
C 0.4192 -0.3867 -0.4042
N 1.5149 -2.0676 -3.2198
H 1.1435 1.4288 0.6105
C -0.7623 0.8551 1.5154
C 1.7680 -0.7418 -0.9753
H -2.7850 0.4828 2.0372
C 1.6372 -1.4765 -2.2345
H 2.3184 -1.3613 -0.2668
H -2.5574 1.3799 0.5125

Structure: CC(=O)[C@@H]1O[C@H]1CC#N

35
C16H17NO
C -2.9514 -0.3892 -3.4932
C 2.1664 0.4185 3.1633
O 1.3121 0.2364 2.0454
H -4.0919 3.1501 0.1750
C -1.1607 -0.1164 -1.3181
C 1.0947 -0.1023 -0.2917
C 2.8764 -1.2887 0.9946
H -0.6471 0.2191 0.7906
H 3.6406 -0.6487 4.2993
C -3.8222 2.4011 -0.5570
C -4.3833 1.3653 -2.5032
H 2.3139 -1.6429 3.6981
H 4.3367 -2.1292 2.3524
C -2.3361 0.6936 -1.3796
H 3.4462 -1.4468 0.0771
H 1.5158 0.6643 3.9997
C 2.9903 -0.8252 3.4410
C -0.9365 -1.0250 -2.3315
H -0.0706 -1.6709 -2.2723
H 2.7312 0.8275 0.6874
H -1.6064 -1.8874 -4.1919
H 2.8296 1.2738 2.9786
C -0.2315 0.0122 -0.1867
H -5.0732 1.2552 -3.3338
H 4.5517 -0.4178 2.0223
C -3.2252 0.5468 -2.4698
C 3.8005 -1.1920 2.2035
C 2.0423 -0.0156 0.8598
C -2.6728 1.6702 -0.4110
H -3.6448 -0.4887 -4.3178
N -4.6905 2.2596 -1.5946
H -2.0285 1.8528 0.4361
C -1.8205 -1.1596 -3.4223
H 2.1897 -2.1305 1.1104
H 1.5553 -0.2695 -1.2601

Structure: C(=C\[C@@H]1CCCCO1)/c1cccc2cnccc12

35
C12H18N2OS2
H 1.4841 1.6369 -3.3909
H -1.2877 0.8037 4.6636
C -1.7344 2.1498 -2.7963
H 0.1843 -0.4624 -3.2958
N 0.6209 1.5859 -2.8681
H 2.7469 -1.5599 1.9121
C 1.6721 -1.7271 1.9841
C -0.2310 -0.3657 3.0806
H -1.5646 2.8482 -1.9747
S -1.3452 -0.4134 1.7275
H -2.3416 0.0975 -3.0490
N 0.6995 0.0972 5.0309
C -0.4403 0.2595 4.2882
C 1.0767 -0.9272 3.0963
H -0.6214 0.7693 -0.6265
C -0.4719 -1.5922 0.6605
C 0.3807 0.2129 -2.4470
H 1.0574 -2.2968 -1.0667
C 1.0474 -1.3899 0.6398
H -2.5798 2.5180 -3.3790
S -1.2257 -1.5096 -0.9854
H -0.6855 1.4802 -4.5474
C -2.0519 0.7672 -2.2324
C 1.6224 -0.6180 4.3202
H -0.2268 3.1036 -4.0092
H 1.2655 -0.1529 -1.9271
H -0.6838 -2.6128 0.9875
C -0.4861 2.1044 -3.6615
H 1.2505 -0.3406 0.3919
C -0.8323 0.1846 -1.5234
H 2.5850 -0.8590 4.7353
H -2.8913 0.8101 -1.5389
H 0.8352 0.4537 5.9566
O 1.6459 -2.2571 -0.3020
H 1.5267 -2.7983 2.1460

Structure: O[C@@H]1Cc2c[nH]cc2S[C@H]1S[C@@H]1CCCNC1

33
C12H19NO
N 1.8295 4.1981 -2.2776
H -2.5964 -1.0612 -0.2056
C -2.5448 -0.6910 0.8168
H 0.7290 -1.5625 1.4721
C 0.3322 0.8268 -2.1086
C -0.0886 -1.0961 0.9041
C -1.4202 -1.3810 1.5840
H -1.7227 -3.3035 0.6320
C 1.0997 -1.3495 -1.1110
C 2.4363 0.7929 -0.9768
H -2.2834 -0.9959 3.5280
H -2.6071 -3.0969 2.1506
H 3.1975 0.2618 -0.4188
H -1.1576 0.2528 2.9914
H 3.5054 2.6547 -0.9096
H 1.0204 -1.9204 -2.0355
H -0.8656 -3.3921 2.1736
C 1.3026 0.1122 -1.4051
C -1.6691 -2.8856 1.6355
C 2.6117 2.1456 -1.2469
H -0.5461 -1.3018 3.5709
H -0.2683 2.7135 -2.9298
H 0.0904 -0.0143 0.8834
H 2.4496 4.6903 -1.6567
H 0.9771 4.7126 -2.4238
H -2.3835 0.3880 0.7816
O -0.1029 -1.6136 -0.4111
H 1.9575 -1.7331 -0.5455
C -1.3443 -0.8222 3.0019
C 0.4922 2.1761 -2.3777
H -0.5641 0.3172 -2.4381
C 1.6382 2.8538 -1.9493
H -3.5045 -0.8756 1.3016

Structure: CC(C)(C)COCc1ccc(N)cc1

25
C7H11N5O2
H -0.1982 0.1797 2.0404
H 1.5300 -0.5222 -0.7382
H -2.7539 -1.1683 -1.9093
H -0.6811 1.2858 -0.0618
N -0.9232 -0.5228 -1.1740
O 5.3576 1.4604 -0.5241
H -3.8351 -1.3647 0.3343
H -2.6033 0.4272 1.5041
N 5.0446 0.2096 -1.0540
C -0.6426 -0.4169 1.2436
O 1.4580 2.3284 0.6252
C -2.7497 -1.3109 0.2461
H -2.3613 -1.0823 2.3652
H -2.3656 -2.3325 0.2206
C 1.8553 1.3334 0.0558
C -0.3329 0.2459 -0.0907
N 3.8119 0.0341 -0.9104
N 4.2305 2.0310 -0.0479
C -2.3795 -0.6131 -1.0508
H -0.1690 -1.4016 1.2473
C -2.1479 -0.5643 1.4304
H -0.6901 -0.0719 -2.0507
H -2.8479 0.3821 -1.0652
C 3.3009 1.1566 -0.2895
N 1.0924 0.2973 -0.3466

Structure: O=C(N[C@@H]1CCCCN1)c1nnon1